## Calculated conformers (gas phase, atoms numbered as in the SMILES, hydrogens last, from a machine-learned potential, ±0.1 kcal/mol)

### NC(=O)CC(=O)O/N=C/c1ccc(Cl)cc1

conformer	shape	ΔE (kcal/mol)
1	H17-N1-C2-O3 -170°; N1-C2-C4-C5 -36°; C2-C4-C5-O6 40°; C4-C5-O7-N8 -177°; C5-O7-N8-C9 -179°; hydrogen bond N1-H···O6 2.03 Å	0.00
2	H17-N1-C2-O3 5°; N1-C2-C4-C5 11°; C2-C4-C5-O6 -2°; C4-C5-O7-N8 2°; C5-O7-N8-C9 -178°; hydrogen bond N1-H···O6 1.95 Å	0.79
3	H17-N1-C2-O3 -173°; N1-C2-C4-C5 43°; C2-C4-C5-O6 -105°; C4-C5-O7-N8 -8°; C5-O7-N8-C9 -178°	1.06

### NC(=O)CC(=O)O/N=C\c1ccc(Cl)cc1

conformer	shape	ΔE (kcal/mol)
1	H17-N1-C2-O3 2°; N1-C2-C4-C5 6°; C2-C4-C5-O6 -2°; C4-C5-O7-N8 1°; C5-O7-N8-C9 -179°; hydrogen bond N1-H···O6 1.95 Å	0.00
2	H17-N1-C2-O3 -7°; N1-C2-C4-C5 -37°; C2-C4-C5-O6 38°; C4-C5-O7-N8 -176°; C5-O7-N8-C9 -177°; hydrogen bond N1-H···O6 2.03 Å	0.25
3	H17-N1-C2-O3 7°; N1-C2-C4-C5 36°; C2-C4-C5-O6 -40°; C4-C5-O7-N8 174°; C5-O7-N8-C9 171°; hydrogen bond N1-H···O6 2.02 Å	0.26

### NC(=O)CC(=O)O/N=C\c1ccccc1

conformer	shape	ΔE (kcal/mol)
1	H16-N1-C2-O3 180°; N1-C2-C4-C5 1°; C2-C4-C5-O6 -1°; C4-C5-O7-N8 1°; C5-O7-N8-C9 -179°; hydrogen bond N1-H···O6 1.94 Å	0.00
2	H16-N1-C2-O3 7°; N1-C2-C4-C5 37°; C2-C4-C5-O6 -45°; C4-C5-O7-N8 176°; C5-O7-N8-C9 177°; hydrogen bond N1-H···O6 2.04 Å	0.19
3	H16-N1-C2-O3 -7°; N1-C2-C4-C5 -34°; C2-C4-C5-O6 38°; C4-C5-O7-N8 -177°; C5-O7-N8-C9 178°; hydrogen bond N1-H···O6 2.01 Å	0.20
4	H16-N1-C2-O3 -6°; N1-C2-C4-C5 -35°; C2-C4-C5-O6 41°; C4-C5-O7-N8 -174°; C5-O7-N8-C9 -177°; hydrogen bond N1-H···O6 2.02 Å	0.21

### N/C=N\OC(=O)CC(=O)O

conformer	shape	ΔE (kcal/mol)
1	H11-N1-C2-N3 -11°; C2-N3-O4-C5 93°; N3-O4-C5-O6 -3°; O4-C5-C7-C8 79°; C5-C7-C8-O9 -7°; hydrogen bond N1-H···O9 2.05 Å	0.00
2	H11-N1-C2-N3 172°; C2-N3-O4-C5 179°; N3-O4-C5-O6 180°; O4-C5-C7-C8 179°; C5-C7-C8-O9 -179°; hydrogen bond O10-H···O6 1.73 Å	0.85
3	H11-N1-C2-N3 165°; C2-N3-O4-C5 -169°; N3-O4-C5-O6 -178°; O4-C5-C7-C8 67°; C5-C7-C8-O9 19°	1.07
4	H11-N1-C2-N3 -168°; C2-N3-O4-C5 -178°; N3-O4-C5-O6 -179°; O4-C5-C7-C8 63°; C5-C7-C8-O9 -155°	1.46
5	H11-N1-C2-N3 -169°; C2-N3-O4-C5 -177°; N3-O4-C5-O6 -179°; O4-C5-C7-C8 179°; C5-C7-C8-O9 -98°	1.82

16
N/C=N\OC(=O)CC(=O)O conformer 1, 0.00 kcal/mol
N 0.995 0.019 2.098
C 1.227 -1.295 1.912
N 0.708 -2.092 1.045
O -0.242 -1.337 0.250
C 0.281 -0.832 -0.880
O 1.423 -0.910 -1.233
C -0.799 -0.084 -1.626
C -1.016 1.272 -1.008
O -0.518 1.669 0.015
O -1.855 2.014 -1.742
H 0.466 0.546 1.420
H 1.612 0.525 2.701
H 1.922 -1.774 2.588
H -1.745 -0.622 -1.591
H -0.505 0.041 -2.664
H -1.954 2.859 -1.284

16
N/C=N\OC(=O)CC(=O)O conformer 2, 0.85 kcal/mol
N 1.456 -1.553 2.542
C 0.253 -0.962 2.407
N -0.222 -0.380 1.364
O 0.798 -0.444 0.352
C 0.443 0.109 -0.821
O 1.267 0.085 -1.705
C -0.933 0.699 -0.935
C -1.323 1.343 -2.263
O -2.410 1.837 -2.380
O -0.437 1.334 -3.256
H 1.756 -1.869 3.441
H 2.129 -1.471 1.804
H -0.415 -0.984 3.256
H -1.668 -0.073 -0.711
H -1.070 1.441 -0.150
H 0.375 0.888 -2.944

16
N/C=N\OC(=O)CC(=O)O conformer 3, 1.07 kcal/mol
N 1.510 0.206 -2.610
C 1.578 0.623 -1.325
N 0.983 0.106 -0.311
O 0.190 -0.984 -0.791
C -0.670 -1.479 0.137
O -1.346 -2.419 -0.161
C -0.690 -0.808 1.486
C -1.225 0.597 1.401
O -1.879 1.042 0.498
O -0.919 1.299 2.507
H 1.831 0.824 -3.329
H 0.795 -0.458 -2.847
H 2.226 1.457 -1.100
H 0.301 -0.784 1.929
H -1.355 -1.390 2.120
H -1.329 2.167 2.397

16
N/C=N\OC(=O)CC(=O)O conformer 4, 1.46 kcal/mol
N -2.776 -0.887 -0.569
C -1.523 -1.390 -0.510
N -0.486 -0.828 -0.001
O -0.902 0.424 0.549
C 0.124 1.144 1.076
O -0.126 2.204 1.570
C 1.500 0.528 1.025
C 2.035 0.290 -0.365
O 2.858 -0.535 -0.651
O 1.530 1.170 -1.250
H -3.532 -1.487 -0.829
H -2.980 -0.048 -0.059
H -1.346 -2.357 -0.958
H 1.517 -0.425 1.544
H 2.165 1.227 1.528
H 1.942 0.972 -2.100